Effects of one substituent (computed, gas phase, 298.15 K, from a machine-learned potential, ±0.5 kcal/mol)

**Bond dissociation enthalpy**

| substituent | molecule | product | bond dissociation enthalpy (kcal/mol) |
| --- | --- | --- | --- |
| 2-furyl | CC=C=Cc1ccco1 | CC=C=[C]c1ccco1 + [H] | 85.7 |
| 4-chlorophenyl | CC=C=Cc1ccc(Cl)cc1 | CC=C=[C]c1ccc(Cl)cc1 + [H] | 86.1 |
| 4-cyanophenyl | CC=C=Cc1ccc(C#N)cc1 | CC=C=[C]c1ccc(C#N)cc1 + [H] | 86.3 |
| 4-pyridyl | CC=C=Cc1ccncc1 | CC=C=[C]c1ccncc1 + [H] | 86.8 |
| cyano | CC=C=CC#N | CC=C=[C]C#N + [H] | 86.8 |
| methyl | CC=C=CC | C[C]=C=CC + [H] | 87.0 |
| cyclopropyl | CC=C=CC1CC1 | CC=C=[C]C1CC1 + [H] | 87.1 |
| 2-hydroxyethyl | CC=C=CCCO | CC=C=[C]CCO + [H] | 87.6 |
| aminomethyl | CC=C=CCN | CC=C=[C]CN + [H] | 88.7 |
| carboxymethyl | CC=C=CCC(=O)O | CC=C=[C]CC(=O)O + [H] | 89.5 |
| hydroxymethyl | CC=C=CCO | CC=C=[C]CO + [H] | 89.7 |
| H | C=C=CC | [CH]=C=CC + [H] | 89.8 |
| oxiranyl | CC=C=CC1CO1 | CC=C=[C]C1CO1 + [H] | 90.1 |
| cyanomethyl | CC=C=CCC#N | CC=C=[C]CC#N + [H] | 90.6 |
| formyl | CC=C=CC=O | CC=C=[C]C=O + [H] | 92.0 |
| methoxycarbonyl | CC=C=CC(=O)OC | CC=C=[C]C(=O)OC + [H] | 92.2 |
| carboxy | CC=C=CC(=O)O | CC=C=[C]C(=O)O + [H] | 92.7 |
| difluoromethyl | CC=C=CC(F)F | CC=C=[C]C(F)F + [H] | 93.7 |
| chloro | CC=C=CCl | CC=C=[C]Cl + [H] | 94.4 |
| phenoxy | CC=C=COc1ccccc1 | CC=C=[C]Oc1ccccc1 + [H] | 95.4 |

**Loss of hydrogen from the alcohol**

| substituent | molecule | product | reaction enthalpy (kcal/mol) |
| --- | --- | --- | --- |
| benzyl | OC(CCc1ccccc1)CC1CC1 | O=C(CCc1ccccc1)CC1CC1 + [H][H] | 13.2 |
| tert-butyl | CC(C)(C)CC(O)CC1CC1 | CC(C)(C)CC(=O)CC1CC1 + [H][H] | 13.7 |
| isopropyl | CC(C)CC(O)CC1CC1 | CC(C)CC(=O)CC1CC1 + [H][H] | 14.3 |
| methyl | CCC(O)CC1CC1 | CCC(=O)CC1CC1 + [H][H] | 14.5 |
| ethyl | CCCC(O)CC1CC1 | CCCC(=O)CC1CC1 + [H][H] | 14.5 |
| acetamido | CC(=O)NCC(O)CC1CC1 | CC(=O)NCC(=O)CC1CC1 + [H][H] | 14.9 |
| cyclopropyl | OC(CC1CC1)CC1CC1 | O=C(CC1CC1)CC1CC1 + [H][H] | 15.3 |
| methylthio | CSCC(O)CC1CC1 | CSCC(=O)CC1CC1 + [H][H] | 15.5 |
| vinyl | C=CCC(O)CC1CC1 | C=CCC(=O)CC1CC1 + [H][H] | 15.6 |
| carbamoyl | NC(=O)CC(O)CC1CC1 | NC(=O)CC(=O)CC1CC1 + [H][H] | 16.2 |
| dimethylamino | CN(C)CC(O)CC1CC1 | CN(C)CC(=O)CC1CC1 + [H][H] | 16.4 |
| methylsulfonyl | CS(=O)(=O)CC(O)CC1CC1 | CS(=O)(=O)CC(=O)CC1CC1 + [H][H] | 16.5 |
| amino | NCC(O)CC1CC1 | NCC(=O)CC1CC1 + [H][H] | 16.6 |
| ethynyl | C#CCC(O)CC1CC1 | C#CCC(=O)CC1CC1 + [H][H] | 16.8 |
| acetyl | CC(=O)CC(O)CC1CC1 | CC(=O)CC(=O)CC1CC1 + [H][H] | 17.1 |
| cyano | N#CCC(O)CC1CC1 | N#CCC(=O)CC1CC1 + [H][H] | 17.4 |
| trifluoromethyl | OC(CC1CC1)CC(F)(F)F | O=C(CC1CC1)CC(F)(F)F + [H][H] | 17.8 |
| bromo | OC(CBr)CC1CC1 | O=C(CBr)CC1CC1 + [H][H] | 18.1 |
| chloro | OC(CCl)CC1CC1 | O=C(CCl)CC1CC1 + [H][H] | 18.5 |
| nitro | O=[N+]([O-])CC(O)CC1CC1 | O=C(CC1CC1)C[N+](=O)[O-] + [H][H] | 19.5 |

**Proton affinity**

| substituent | molecule | product | proton affinity (kcal/mol) |
| --- | --- | --- | --- |
| nitro | CSc1cc([N+](=O)[O-])no1 | CSc1cc([N+](=O)[O-])[nH+]o1 | 196.4 |
| methylsulfonyl | CSc1cc(S(C)(=O)=O)no1 | CSc1cc(S(C)(=O)=O)[nH+]o1 | 203.1 |
| formyl | CSc1cc(C=O)no1 | CSc1cc(C=O)[nH+]o1 | 203.6 |
| carbamoyl | CSc1cc(C(N)=O)no1 | CSc1cc(C(N)=O)[nH+]o1 | 206.9 |
| acetyl | CSc1cc(C(C)=O)no1 | CSc1cc(C(C)=O)[nH+]o1 | 207.5 |
| H | CSc1ccno1 | CSc1cc[nH+]o1 | 209.5 |
| mercapto | CSc1cc(S)no1 | CSc1cc(S)[nH+]o1 | 210.3 |
| methoxycarbonyl | COC(=O)c1cc(SC)on1 | COC(=O)c1cc(SC)o[nH+]1 | 210.6 |
| methoxy | COc1cc(SC)on1 | COc1cc(SC)o[nH+]1 | 214.6 |
| hydroxymethyl | CSc1cc(CO)no1 | CSc1cc(CO)[nH+]o1 | 216.3 |
| phenyl | CSc1cc(-c2ccccc2)no1 | CSc1cc(-c2ccccc2)[nH+]o1 | 217.3 |
| amino | CSc1cc(N)no1 | CSc1cc(N)[nH+]o1 | 218.7 |
| aminomethyl | CSc1cc(CN)no1 | CSc1cc(CN)[nH+]o1 | 219.9 |